# Reaction enthalpies from bond strengths (calculated, isolated molecules, 298.15 K, bond dissociation enthalpies in kJ/mol, ±2 kJ/mol)

C=CCC(CC=C)CC=O + [H][H] → CC=O + C=CCCCC=C: ΔH -36.6 kJ/mol
  broken: C-C in C=CCC(CC=C)CC=O 343.0, H-H in [H][H] 435.4
  formed: C-H in CC=O 398.6, C-H in C=CCCCC=C 416.4